## Isomers of C13H14N6O3S2, calculated (isolated molecules, 298.15 K, ±4 kJ/mol)

isomer,enthalpy above the lowest of these (kJ/mol)
COC(=O)c1c(CN)c[nH]c1CNc1csc(Sc2ncon2)n1,0.0
O=S(=O)(c1ccc2nn[nH]c2c1)[C@H]1CCCC[C@H]1Sc1nnon1,218.7
CSc1nc(C[C@H](C)c2cnoc2)ncc1S(=O)(=O)c1cnn[nH]1,174.4